Bond lengths and angles of NC(=O)CC(F)F, calculated (isolated molecules, atoms numbered as in the SMILES, hydrogens last)

| bond | length (Å) |
| --- | --- |
| N1-C2 | 1.356 |
| C2=O3 | 1.215 |
| C2-C4 | 1.516 |
| C4-C5 | 1.505 |
| C5-F6 | 1.358 |
| C5-F7 | 1.361 |
| N1-H8 | 1.001 |
| N1-H9 | 1.004 |
| C4-H10 | 1.089 |
| C4-H11 | 1.089 |
| C5-H12 | 1.087 |

| angle | value (degrees) |
| --- | --- |
| N1-C2-O3 | 123.1 |
| N1-C2-C4 | 115.8 |
| O3-C2-C4 | 121.1 |
| C2-C4-C5 | 109.7 |
| C4-C5-F6 | 109.7 |
| C4-C5-F7 | 109.4 |
| F6-C5-F7 | 107.0 |